Molecules in contact, computed (gas phase, best geometry found, against the relaxed molecules far apart, ±0.004 eV)

pair: energy gained on contact (eV)
hydrogen sulfide, S with chloromethane, CCl: 0.106

8
S and CCl, energy gained on contact 0.106 eV
S -1.423 -2.062 -0.303
H -2.356 -1.373 -0.967
H -1.326 -1.119 0.641
C 1.125 0.878 0.017
Cl -0.084 1.258 1.269
H 0.768 0.024 -0.547
H 1.233 1.746 -0.622
H 2.061 0.648 0.512